Calculated vibrations of C=C[C@@H](CC(C)=O)N=C=O, C7H9NO2 (isolated molecules, harmonic)

Harmonic vibrations (cm^-1): 36, 54, 72, 98, 119, 122, 188, 269, 337, 350, 401, 471, 498, 595, 608, 648, 685, 808, 848, 901, 950, 968, 980, 1017, 1069, 1100, 1162, 1206, 1231, 1290, 1317, 1349, 1388, 1406, 1442, 1450, 1467, 1474, 1486, 1700, 1773, 2309, 3036, 3044, 3073, 3088, 3116, 3146, 3163, 3166, 3241
Zero-point energy: 393 kJ/mol
Entropy at 298.15 K (vibrations below 60 cm^-1 counted as 60): 439.7 J/(mol K)
Rotational constants (GHz): 1.443, 1.074, 0.685